**Bond strengths, computed (gas phase, 298.15 K, ±2 kJ/mol)**

**O=C(O)c1nc(C2CC2)c[nH]1**

| bond | radicals formed | bond dissociation enthalpy (kJ/mol) |
| --- | --- | --- |
| N-H | O=C(O)C1=NC(C2CC2)=C[N]1 + [H] | 407.5 |
| C-H | O=C(O)c1nc([C]2CC2)c[nH]1 + [H] | 423.9 |
| C-H | O=C(O)c1nc(C2[CH]C2)c[nH]1 + [H] | 460.5 |
| C-O | O=[C]c1nc(C2CC2)c[nH]1 + [OH] | 469.1 |
| C-C | O=[C]O + [c]1nc(C2CC2)c[nH]1 | 473.8 |
| O-H | [O]C(=O)c1nc(C2CC2)c[nH]1 + [H] | 474.3 |
| C-C | O=C(O)c1n[c]c[nH]1 + [CH]1CC1 | 503.8 |
| C-H | O=C(O)c1nc(C2CC2)[c][nH]1 + [H] | 506.8 |

**O=C(O)c1nc(Cc2ccccc2)c[nH]1**

| bond | radicals formed | bond dissociation enthalpy (kJ/mol) |
| --- | --- | --- |
| C-H | O=C(O)c1nc([CH]c2ccccc2)c[nH]1 + [H] | 349.2 |
| C-C | [CH2]c1c[nH]c(C(=O)O)n1 + [c]1ccccc1 | 389.3 |
| C-C | O=C(O)c1n[c]c[nH]1 + [CH2]c1ccccc1 | 412.4 |
| N-H | O=C(O)C1=NC(Cc2ccccc2)=C[N]1 + [H] | 421.0 |
| C-O | O=[C]c1nc(Cc2ccccc2)c[nH]1 + [OH] | 470.1 |
| C-H | O=C(O)c1nc(Cc2c[c]ccc2)c[nH]1 + [H] | 471.5 |
| C-H | O=C(O)c1nc(Cc2[c]cccc2)c[nH]1 + [H] | 472.0 |
| C-H | O=C(O)c1nc(Cc2cc[c]cc2)c[nH]1 + [H] | 472.8 |
| C-C | O=[C]O + [c]1nc(Cc2ccccc2)c[nH]1 | 473.5 |
| O-H | [O]C(=O)c1nc(Cc2ccccc2)c[nH]1 + [H] | 475.0 |
| C-H | O=C(O)c1nc(Cc2ccccc2)[c][nH]1 + [H] | 508.4 |

**O=C(O)c1nc(F)c[nH]1**

| bond | radicals formed | bond dissociation enthalpy (kJ/mol) |
| --- | --- | --- |
| N-H | O=C(O)C1=NC(F)=C[N]1 + [H] | 414.1 |
| C-O | O=[C]c1nc(F)c[nH]1 + [OH] | 468.7 |
| C-C | O=[C]O + Fc1c[nH][c]n1 | 473.7 |
| O-H | [O]C(=O)c1nc(F)c[nH]1 + [H] | 475.8 |
| C-H | O=C(O)c1nc(F)[c][nH]1 + [H] | 515.1 |
| C-F | O=C(O)c1n[c]c[nH]1 + [F] | 541.2 |

**O=C(O)c1nc([N+](=O)[O-])c[nH]1**

| bond | radicals formed | bond dissociation enthalpy (kJ/mol) |
| --- | --- | --- |
| C-N | O=C(O)c1n[c]c[nH]1 + O=[N+][O-] | 311.2 |
| N-H | O=C(O)C1=NC([N+](=O)[O-])=C[N]1 + [H] | 451.5 |
| C-C | O=[C]O + O=[N+]([O-])c1c[nH][c]n1 | 469.0 |
| C-O | O=[C]c1nc([N+](=O)[O-])c[nH]1 + [OH] | 471.0 |
| O-H | [O]C(=O)c1nc([N+](=O)[O-])c[nH]1 + [H] | 479.2 |
| C-H | O=C(O)c1nc([N+](=O)[O-])[c][nH]1 + [H] | 517.1 |